**Proton affinities, computed (isolated molecules, 298.15 K, from a machine-learned potential, ±1.9 kJ/mol)**

**N#CC=CC=CS**

ion formed	atom	proton affinity (kJ/mol)
[NH+]#CC=CC=CS	N	832.3
N#CC=CC=C[SH2+]	S	742.4

**N#CCC(N)CCN**

ion formed	atom	proton affinity (kJ/mol)
N#CCC(N)CC[NH3+]	N	963.4
N#CCC([NH3+])CCN	N	951.7
[NH+]#CCC(N)CCN	N	838.5

**CCNCC**

ion formed	atom	proton affinity (kJ/mol)
CC[NH2+]CC	N	952.1

**C1COCCSC1**

ion formed	atom	proton affinity (kJ/mol)
C1COCC[SH+]C1	S	849.3
C1C[OH+]CCSC1	O	836.8

**NN1CCC([N+](=O)[O-])C1**

ion formed	atom	proton affinity (kJ/mol)
N[NH+]1CCC([N+](=O)[O-])C1	N	916.4
[NH3+]N1CCC([N+](=O)[O-])C1	N	903.1

**CC(Cl)S(C)=O**

ion formed	atom	proton affinity (kJ/mol)
CC(Cl)S(C)=[OH+]	O	869.0

**CCC(=O)C=CCSC**

ion formed	atom	proton affinity (kJ/mol)
CCC(=[OH+])C=CCSC	O	870.9
CCC(=O)C=CC[SH+]C	S	832.3

**2-vinylpyridine (C=Cc1ccccn1)**

ion formed	atom	proton affinity (kJ/mol)
C=Cc1cccc[nH+]1	N	942.3

**O=C=CC1CCC1**

ion formed	atom	proton affinity (kJ/mol)
[OH+]=C=CC1CCC1	O	700.6

**CN(C)C=CC1CC1**

ion formed	atom	proton affinity (kJ/mol)
C[NH+](C)C=CC1CC1	N	937.6